Computed tautomers (gas phase, 298.15 K, ±0.3 to 0.7 kcal/mol):

tautomer A: tautomer B | ΔH (A to B) (kcal/mol) | ΔG (A to B) (kcal/mol)
C=C(O)OC(C)CCc1ccccc1: CC(=O)OC(C)CCc1ccccc1 | -27.4 | -28.5
C=C(O)OC(C)CCl: CC(=O)OC(C)CCl | -26.2 | -26.7
C=C(O)OC(C)CS: CC(=O)OC(C)CS | -26.5 | -27.1
C=C(O)OC(C)CS(C)=O: CC(=O)OC(C)CS(C)=O | -24.7 | -25.5
C=C(O)OC(C)C=[N+]([O-])O: CC(=O)OC(C)C[N+](=O)[O-] | -38.0 | -38.2
C=C(O)OC(C)C[N+](=O)[O-]: CC(=O)OC(C)C[N+](=O)[O-] | -26.8 | -27.0
CC(=O)OC(C)C=[N+]([O-])O: CC(=O)OC(C)C[N+](=O)[O-] | -13.1 | -12.3
C=C(O)OC(C)Cc1ccc(C#N)cc1: CC(=O)OC(C)Cc1ccc(C#N)cc1 | -26.7 | -27.6
C=C(O)OC(C)Cc1ccc([N+](=O)[O-])cc1: CC(=O)OC(C)Cc1ccc([N+](=O)[O-])cc1 | -26.7 | -27.6
C=C(O)OC(C)Cc1ccccc1: CC(=O)OC(C)Cc1ccccc1 | -26.5 | -27.2
C=C(O)OC(C)Cc1ccncc1: CC(=O)OC(C)Cc1ccncc1 | -26.7 | -27.3
C=C(O)OC(C)N: CC(=O)OC(C)N | -25.2 | -26.0
C=C(O)OC(C)Oc1ccccc1: CC(=O)OC(C)Oc1ccccc1 | -25.9 | -26.5
C=C(O)OC(C)P(C)C: CC(=O)OC(C)P(C)C | -26.6 | -27.3